**Calculated isomers (isolated molecules, 298.15 K)**

**C7H9NO2 (±0.8 kJ/mol)**

isomer: ΔH relative to the lowest isomer listed (kJ/mol)
C#CCO/C=C/NC(C)=O: 13.6
C#CCO/C=C\NC(C)=O: 0.0

**C5H9BF2O2 (±0.8 kJ/mol)**

OB(O)[C@@H]1CC[C@@H]1C(F)F: 6.9
OB(O)[C@@H]1CC[C@H]1C(F)F: 0.0

**C7H9NO3 (±0.9 kJ/mol)**

COC(=O)[C@@H]1C[C@H](C#N)CO1: 1.6
COC(=O)[C@@H]1C[C@@H](C#N)CO1: 0.0

**C8H12O3S (±2 kJ/mol)**

CC#C[C@@H](O)CC(=O)C[S@@](C)=O: 1.3
C#CCCC(=O)C[C@@H](O)[S@@](C)=O: 0.0

**C10H17ClO (±2 kJ/mol)**

C=C[C@@H](CCl)O/C=C/C(C)(C)C: 178.3
C=C(CCl)CO/C=C/C(C)(C)C: 173.8
C=C[C@@]1(CC)CCCO[C@H](Cl)C1: 122.7
CC(C)(C)[C@@H]1CCC(=O)[C@@H](Cl)C1: 10.8
CC(C)(C)[C@@H]1C[C@@H](Cl)CCC1=O: 0.0

**C18H39FN3PSi (±1.4 kJ/mol)**

CP(C)C[Si](C)(C)[C@@H]1C[C@H]([C@@H](F)CCC2CCNCC2)[C@@H](N)[C@@H]1N: 1.1
CP(C)C[Si](C)(C)[C@@H]1C[C@H]([C@@H](F)CCC2CCNCC2)[C@@H](N)[C@H]1N: 0.0

**C8H16N4O2 (±1 kJ/mol)**

NN/C(=N/O)[C@@H]1C[C@H](N)[C@@H]2CCO[C@H]21: 50.4
NN/C(=N/O)[C@@H]1C[C@H](N)[C@@H]2CCO[C@@H]21: 3.4
NN/C(=N/O)[C@@H]1C[C@@H](N)[C@@H]2CCO[C@@H]21: 0.1
NN/C(=N/O)[C@@H]1C[C@H](N)[C@H]2CCO[C@H]21: 0.0

**C7H7BO2S (±2 kJ/mol)**

OB(O)[C@@H]1C=C1c1cccs1: 89.1
OB(O)C=C=Cc1cccs1: 0.0